Proton affinities (calculated, gas phase, 298.15 K, ±2 kJ/mol)

CSCNC(=O)OCNC(C)=O

| ion formed | atom | proton affinity (kJ/mol) |
| --- | --- | --- |
| CSCNC(=[OH+])OCNC(C)=O | O | 917 |
| CSCNC(=O)OCNC(C)=[OH+] | O | 882 |
| C[SH+]CNC(=O)OCNC(C)=O | S | 865 |

C=C(C)C=NC

| ion formed | atom | proton affinity (kJ/mol) |
| --- | --- | --- |
| C=C(C)C=[NH+]C | N | 946 |

CC(=O)Oc1nccc(C#N)n1

| ion formed | atom | proton affinity (kJ/mol) |
| --- | --- | --- |
| CC(=O)Oc1nc(C#N)cc[nH+]1 | N | 870 |
| CC(=O)Oc1nccc(C#N)[nH+]1 | N | 863 |
| CC(=[OH+])Oc1nccc(C#N)n1 | O | 837 |
| CC(=O)Oc1nccc(C#[NH+])n1 | N | 767 |